Enthalpies of homolysis (calculated, gas phase, 298.15 K, some bonds left out, from a machine-learned potential, ±0.02 eV)

**COC(=O)n1cnnc1**

bond	radicals formed	enthalpy of homolysis (eV)
C-O	[CH3] (methyl radical) + [O]C(=O)n1cnnc1	3.978
C-O	C[O] (methoxy radical) + O=[C]n1cnnc1	4.485
C-N	CO[C]=O + C1=NN=C[N]1	4.109
C-H	[CH2]OC(=O)n1cnnc1 + [H] (hydrogen atom)	4.370
C-H	COC(=O)n1[c]nnc1 + [H] (hydrogen atom)	5.178

**CSc1cnc(Br)nc1**

bond	radicals formed	enthalpy of homolysis (eV)
C-S	[CH3] (methyl radical) + [S]c1cnc(Br)nc1	2.956
C-S	C[S] + Brc1nc[c]cn1	3.812
C-Br	CSc1cn[c]nc1 + [Br] (bromine atom)	3.391
C-H	[CH2]Sc1cnc(Br)nc1 + [H] (hydrogen atom)	4.109
C-H	CSc1[c]nc(Br)nc1 + [H] (hydrogen atom)	4.620

**N#CCCC(CS)C(F)(F)F**

bond	radicals formed	enthalpy of homolysis (eV)
C-C	[C]#N + [CH2]CC(CS)C(F)(F)F	5.227
C-C	[CH2]C#N + [CH2]C(CS)C(F)(F)F	3.596
C-C	[CH2]CC#N + FC(F)(F)[CH]CS	3.887
C-C	N#CCC[CH]C(F)(F)F + [CH2]S	3.631
C-C	N#CCC[CH]CS + F[C](F)F	4.193
C-F	N#CCCC(CS)[C](F)F + [F] (fluorine atom)	5.516
C-H	N#C[CH]CC(CS)C(F)(F)F + [H] (hydrogen atom)	4.044
C-H	N#CC[CH]C(CS)C(F)(F)F + [H] (hydrogen atom)	4.340
C-H	N#CCC[C](CS)C(F)(F)F + [H] (hydrogen atom)	4.241
C-H	N#CCCC([CH]S)C(F)(F)F + [H] (hydrogen atom)	4.051
S-H	N#CCCC(C[S])C(F)(F)F + [H] (hydrogen atom)	3.794

**OCCSc1nnsn1**

bond	radicals formed	enthalpy of homolysis (eV)
C-O	[OH] (hydroxyl radical) + [CH2]CSc1nnsn1	4.090
C-C	[CH2]O + [CH2]Sc1nnsn1	3.559
C-S	[CH2]CO + [S]c1nnsn1	3.319
C-S	OCC[S] + [c]1nnsn1	4.006
O-H	[O]CCSc1nnsn1 + [H] (hydrogen atom)	4.622
C-H	O[CH]CSc1nnsn1 + [H] (hydrogen atom)	4.094
C-H	OC[CH]Sc1nnsn1 + [H] (hydrogen atom)	4.205

**NC1CCN(C(=O)CO)CC1**

bond	radicals formed	enthalpy of homolysis (eV)
C-N	[NH2] (amino radical) + O=C(CO)N1CC[CH]CC1	3.757
C-N	NC1CC[N]CC1 + O=[C]CO	4.153
C-C	NC1CCN([C]=O)CC1 + [CH2]O	3.678
C-O	[CH2]C(=O)N1CCC(N)CC1 + [OH] (hydroxyl radical)	4.071
N-H	[NH]C1CCN(C(=O)CO)CC1 + [H] (hydrogen atom)	4.401
C-H	N[C]1CCN(C(=O)CO)CC1 + [H] (hydrogen atom)	3.946
C-H	NC1[CH]CN(C(=O)CO)CC1 + [H] (hydrogen atom)	4.409
C-H	NC1C[CH]N(C(=O)CO)CC1 + [H] (hydrogen atom)	4.041
C-H	NC1CCN(C(=O)[CH]O)CC1 + [H] (hydrogen atom)	3.713
O-H	NC1CCN(C(=O)C[O])CC1 + [H] (hydrogen atom)	4.742

**O=CC1CCCC(S)N1**

bond	radicals formed	enthalpy of homolysis (eV)
C-C	[CH]=O (formyl radical) + SC1CCC[CH]N1	3.328
C-S	O=CC1CCC[CH]N1 + [SH] (sulfanyl radical)	3.065
C-H	O=[C]C1CCCC(S)N1 + [H] (hydrogen atom)	3.898
C-H	O=CC1[CH]CCC(S)N1 + [H] (hydrogen atom)	4.378
C-H	O=CC1C[CH]CC(S)N1 + [H] (hydrogen atom)	4.304
C-H	O=CC1CC[CH]C(S)N1 + [H] (hydrogen atom)	4.314
C-H	O=CC1CCC[C](S)N1 + [H] (hydrogen atom)	3.867
S-H	O=CC1CCCC([S])N1 + [H] (hydrogen atom)	3.788
N-H	O=CC1CCCC(S)[N]1 + [H] (hydrogen atom)	4.205

**C=CCc1ccc(CC(C)=O)s1**

bond	radicals formed	enthalpy of homolysis (eV)
C-C	[CH]=C (vinyl radical) + [CH2]c1ccc(CC(C)=O)s1	3.705
C-C	[CH2]C=C (allyl radical) + CC(=O)Cc1cc[c]s1	4.044
C-C	C=CCc1cc[c]s1 + [CH2]C(C)=O	4.403
C-C	[CH2]c1ccc(CC=C)s1 + C[C]=O (acetyl radical)	2.944
C-C	C=CCc1ccc(C[C]=O)s1 + [CH3] (methyl radical)	3.700
C-H	[CH]=CCc1ccc(CC(C)=O)s1 + [H] (hydrogen atom)	4.843
C-H	C=[C]Cc1ccc(CC(C)=O)s1 + [H] (hydrogen atom)	4.711
C-H	C=C[CH]c1ccc(CC(C)=O)s1 + [H] (hydrogen atom)	3.443
C-H	C=CCc1[c]cc(CC(C)=O)s1 + [H] (hydrogen atom)	5.000
C-H	C=CCc1c[c]c(CC(C)=O)s1 + [H] (hydrogen atom)	4.993
C-H	C=CCc1ccc([CH]C(C)=O)s1 + [H] (hydrogen atom)	3.433
C-H	[CH2]C(=O)Cc1ccc(CC=C)s1 + [H] (hydrogen atom)	4.168

**CC(=O)NCC=CCC(C)(C)C**

bond	radicals formed	enthalpy of homolysis (eV)
C-C	[CH3] (methyl radical) + CC(C)(C)CC=CCN[C]=O	3.817
C-N	C[C]=O (acetyl radical) + CC(C)(C)CC=CC[NH]	4.202
C-N	CC([NH])=O + [CH2]C=CCC(C)(C)C	3.503
C-C	[CH2]NC(C)=O + [CH]=CCC(C)(C)C	4.109
C-C	[CH]=CCNC(C)=O + [CH2]C(C)(C)C	4.413
C-C	[CH2]C=CCNC(C)=O + C[C](C)C (tert-butyl radical)	3.155
C-C	C[C](C)CC=CCNC(C)=O + [CH3] (methyl radical)	3.808
C-H	[CH2]C(=O)NCC=CCC(C)(C)C + [H] (hydrogen atom)	4.274
N-H	CC(=O)[N]CC=CCC(C)(C)C + [H] (hydrogen atom)	4.669
C-H	CC(=O)N[CH]C=CCC(C)(C)C + [H] (hydrogen atom)	3.453
C-H	CC(=O)NC[C]=CCC(C)(C)C + [H] (hydrogen atom)	4.727
C-H	CC(=O)NCC=[C]CC(C)(C)C + [H] (hydrogen atom)	4.657
C-H	CC(=O)NCC=C[CH]C(C)(C)C + [H] (hydrogen atom)	3.717
C-H	[CH2]C(C)(C)CC=CCNC(C)=O + [H] (hydrogen atom)	4.430